**Geometry, calculated (isolated molecules, Å, at the energy minimum)**

19
C5H11NOSi
N -1.9258 -0.8063 0.1683
C 1.6319 -2.1093 -1.5607
C -1.3105 -0.2230 1.3662
C 1.4380 -0.7252 -1.1414
H -2.4930 2.2512 1.0591
O -0.3580 2.0669 -0.1837
H 1.7619 -2.1721 -2.6392
H -1.3202 -0.6584 -0.6290
C 1.2640 0.4172 -0.7948
H 1.3837 2.4859 -1.1295
C 1.0196 1.7983 -0.3679
H -0.4387 2.1551 2.3621
H -2.0335 -1.8061 0.2734
H 2.5103 -2.5385 -1.0831
H 1.5784 1.9981 0.5517
H -1.9710 -0.3954 2.2213
H 0.7677 -2.7125 -1.2863
H -0.3371 -0.6555 1.6314
Si -1.1676 1.6297 1.1819

Structure: CC#CCO[SiH2]CN

18
C5H10O2Si
C -0.8457 -0.2872 1.7140
H -1.3850 -0.3337 -3.4963
H -1.1442 0.6842 1.3043
C 0.6829 0.4357 -1.1487
C -1.5519 0.2470 -2.5916
H -1.9119 1.2335 -2.8764
H 1.3454 -1.5209 2.8850
C -0.3237 0.3540 -1.8099
H 1.3645 0.9112 2.7980
O -1.2452 -1.3537 0.8478
Si 0.9931 -0.3372 2.0893
H 2.7691 0.3426 -0.9162
H -2.3275 -0.2432 -2.0050
H -1.4048 -0.4163 2.6428
C 1.8821 0.5091 -0.3074
H -0.7371 -1.2573 0.0364
H 1.9618 1.5105 0.1261
O 1.8783 -0.4782 0.7079

Structure: CC#CCO[SiH2]CO